Proton affinities of C#CCC(=O)N(C)CC1CC1 (calculated, isolated molecules, 298.15 K, from a machine-learned potential, ±2 kJ/mol)

ion formed	atom	proton affinity (kJ/mol)
C#CCC(=[OH+])N(C)CC1CC1	O	928